Proton affinities, calculated (isolated molecules, 298.15 K, ±0.6 kcal/mol)

CC(=O)Nc1ccc2cc(C3CC3)oc2c1

ion formed	atom	proton affinity (kcal/mol)
CC(=[OH+])Nc1ccc2cc(C3CC3)oc2c1	O	218.8

CC(=O)Nc1ccc2cc(CO)oc2c1

ion formed	atom	proton affinity (kcal/mol)
CC(=[OH+])Nc1ccc2cc(CO)oc2c1	O	217.1

CC(=O)Nc1ccc2cc(N)oc2c1

ion formed	atom	proton affinity (kcal/mol)
CC(=[OH+])Nc1ccc2cc(N)oc2c1	O	221.2
CC(=O)Nc1ccc2cc([NH3+])oc2c1	N	205.1